# Isomers, computed (isolated molecules, 298.15 K)

## C15H20N2O3S2 (±0.3 kcal/mol)

isomer,relative enthalpy (kcal/mol)
NN[C@]12CSC[C@H](Oc3ccccc3)C[C@]1(C(=O)O)CCS2,0.0
NN[C@]12CSC[C@H](Oc3ccccc3)C[C@@]1(C(=O)O)CCS2,1.3
NN[C@]12CSC[C@@H](Oc3ccccc3)C[C@@]1(C(=O)O)CCS2,1.5
NN[C@]12CSC[C@@H](Oc3ccccc3)C[C@]1(C(=O)O)CCS2,2.0

## C12H21NOS2 (±0.7 kcal/mol)

isomer,relative enthalpy (kcal/mol)
O[C@H](C1CCSCC1)[C@H]1CN[C@@H]2SCC[C@H]12,0.0
C1C[C@H](OC[C@H]2CNC[C@@H]3CSC[C@H]23)CS1,11.3
O/N=C/[C@H]1CCC[C@@H](S[C@H]2CCCSC2)C1,30.0

## C11H17N5O3 (±0.3 kcal/mol)

isomer,relative enthalpy (kcal/mol)
COC(=O)[C@H]1CC[C@@H](N(Cc2ncc[nH]2)C(N)=O)N1,0.0
COC(=O)[C@H]1CC[C@H](N(Cc2ncc[nH]2)C(N)=O)N1,0.8

## C18H30N2O2S2 (±0.3 kcal/mol)

isomer,relative enthalpy (kcal/mol)
CS[C@]1(C(C)(C)C)C(C)(C)CC[C@@H](CO)[C@]1(C)C(=O)c1ncsn1,0.0
CS[C@]1(C(C)(C)C)C(C)(C)CC[C@@H](CO)[C@@]1(C)C(=O)c1ncsn1,2.9
CS[C@]1(C(C)(C)C)C(C)(C)CC[C@H](CO)[C@]1(C)C(=O)c1ncsn1,4.0
CS[C@]1(C(C)(C)C)C(C)(C)CC[C@H](CO)[C@@]1(C)C(=O)c1ncsn1,4.1

## C9H11N (±0.2 kcal/mol)

isomer,relative enthalpy (kcal/mol)
C/C(=C/N)c1ccccc1,0.0
C/C(=C\N)c1ccccc1,0.1

## C13H16O4 (±0.3 kcal/mol)

isomer,relative enthalpy (kcal/mol)
COc1ccc([C@H](O)/C=C/C(=O)CCO)cc1,0.0
COc1ccc([C@H](O)/C=C\C(=O)CCO)cc1,1.4

## C8H18N2O2 (±0.5 kcal/mol)

isomer,relative enthalpy (kcal/mol)
CC(C)COC(=O)[C@H](N)N(C)C,0.0
CN(C)CN(C)C(=O)CCCO,5.9

## C15H14BrF (±0.7 kcal/mol)

isomer,relative enthalpy (kcal/mol)
Cc1ccc([C@H](Br)Cc2ccc(F)cc2)cc1,0.0
Cc1ccc(C[C@H](Br)c2ccc(F)cc2)cc1,0.2
Fc1ccc(C[C@H](Br)Cc2ccccc2)cc1,1.7
Fc1ccc(CC[C@H](Br)c2ccccc2)cc1,2.0
Fc1ccc([C@H](Br)CCc2ccccc2)cc1,2.1